Calculated positions (Å), a relaxed molecule. Atoms in the order of the SMILES, hydrogens last

C=C[C@H](Br)S/C=C/CC#N

Bonds of each atom but hydrogen, with their lengths:
C1: C2 1.332, H11 1.082, H12 1.080
C2: C1 1.332, C3 1.482, H13 1.083
C3: C2 1.482, Br4 1.951, S5 1.815, H14 1.086
Br4: C3 1.951
S5: C3 1.815, C6 1.751
C6: S5 1.751, C7 1.334, H15 1.085
C7: C6 1.334, C8 1.506, H16 1.083
C8: C7 1.506, C9 1.461, H17 1.091, H18 1.091
C9: C8 1.461, N10 1.156
N10: C9 1.156

Angles: C1–C2–C3 122°, C2–C3–Br4 110°, C2–C3–S5 113°, Br4–C3–S5 105°, C3–S5–C6 99°, S5–C6–C7 122°, C6–C7–C8 124°, C7–C8–C9 113°, C8–C9–N10 178°

C1: at (0.450, -1.614, 2.156)
C2: at (1.356, -1.649, 1.180)
C3: at (1.009, -2.030, -0.210)
Br4: at (2.135, -3.509, -0.801)
S5: at (1.309, -0.698, -1.406)
C6: at (0.152, 0.468, -0.799)
C7: at (-0.481, 1.324, -1.602)
C8: at (-1.389, 2.423, -1.117)
C9: at (-1.616, 2.379, 0.326)
N10: at (-1.780, 2.318, 1.469)
H11: at (-0.579, -1.896, 1.978)
H12: at (0.715, -1.303, 3.156)
H13: at (2.386, -1.360, 1.350)
H14: at (-0.014, -2.385, -0.295)
H15: at (0.024, 0.505, 0.278)
H16: at (-0.348, 1.269, -2.675)
H17: at (-0.973, 3.400, -1.369)
H18: at (-2.356, 2.358, -1.618)